## Tautomeric equilibria, computed (isolated molecules, 298.15 K, ±2 kJ/mol)

| tautomer A | tautomer B | ΔH (A to B) (kJ/mol) | ΔG (A to B) (kJ/mol) |
| --- | --- | --- | --- |
| O=C(O)c1cccc(C=CS)c1 | O=C(O)c1cccc(CC=S)c1 | 15.0 | 16.9 |
| O=[N+]([O-])C=Cc1cccc([SiH3])c1 | [O-][N+](O)=C=Cc1cccc([SiH3])c1 | 158.7 | 155.4 |
| OCCC=Cc1cccc(S)c1 | OCCC=CC1=CC=CC(=S)C1 | 93.1 | 93.2 |
| Oc1cccc(C=CCCl)c1 | O=C1C=CC=C(C=CCCl)C1 | 63.0 | 61.1 |